Calculated reaction enthalpies from bond strengths (isolated molecules, 298.15 K, bond dissociation enthalpies in kcal/mol, ±0.5 kcal/mol)

CN=C(C)NC(C)=O + hydrogen sulfide (S) -> methanethiol (CS) + CN=CNC(C)=O
Broken: C-C in CN=C(C)NC(C)=O 89.1, S-H in hydrogen sulfide (S) 90.9
Formed: C-S in methanethiol (CS) 74.4, C-H in CN=CNC(C)=O 100.1
ΔH = 180.0 - 174.5 = 5.5 kcal/mol

CN=C(C)[N+](=O)[O-] + ammonia (N) -> methylamine (CN) + CN=C[N+](=O)[O-]
Broken: C-C in CN=C(C)[N+](=O)[O-] 95.2, N-H in ammonia (N) 107.2
Formed: C-N in methylamine (CN) 84.2, C-H in CN=C[N+](=O)[O-] 101.3
ΔH = 202.4 - 185.5 = 16.9 kcal/mol

CN=C(C)c1ccco1 + hydrogen chloride (Cl) -> CN=C(C)Cl + furan (c1ccoc1)
Broken: C-C in CN=C(C)c1ccco1 109.7, Cl-H in hydrogen chloride (Cl) 103.0
Formed: C-Cl in CN=C(C)Cl 87.3, C-H in furan (c1ccoc1) 119.9
ΔH = 212.7 - 207.2 = 5.5 kcal/mol